Computed electron affinities of radicals (gas phase, 298.15 K, ±0.5 kcal/mol):

radical: anion; electron affinity (kcal/mol)
C=C[CH]C(=O)CCC(=O)[Si](C)(C)C: C=C[CH-]C(=O)CCC(=O)[Si](C)(C)C; 50.8
C=CCC(=O)[CH]CC(=O)[Si](C)(C)C: C=CCC(=O)[CH-]CC(=O)[Si](C)(C)C; 56.6
C=CCC(=O)C[CH]C(=O)[Si](C)(C)C: C=CCC(=O)C[CH-]C(=O)[Si](C)(C)C; 59.2
C=C[CH]C(=O)CCC(=O)c1ccco1: C=C[CH-]C(=O)CCC(=O)c1ccco1; 45.1
C=CCC(=O)[CH]CC(=O)c1ccco1: C=CCC(=O)[CH-]CC(=O)c1ccco1; 57.2
C=CCC(=O)C[CH]C(=O)c1ccco1: C=CCC(=O)C[CH-]C(=O)c1ccco1; 57.5
C=C[CH]C(=O)CCC(N)=O: C=C[CH-]C(=O)CCC(N)=O; 56.1
C=CCC(=O)[CH]CC(N)=O: C=CCC(=O)[CH-]CC(N)=O; 58.4
C=CCC(=O)C[CH]C(N)=O: C=CCC(=O)C[CH-]C(N)=O; 46.2
C=CCC(=O)CCC([NH])=O: C=CCC(=O)CCC([NH-])=O; 71.5
C=C[CH]C(=O)CCC=O: C=C[CH-]C(=O)CCC=O; 48.2
C=CCC(=O)[CH]CC=O: C=CCC(=O)[CH-]CC=O; 54.4
C=CCC(=O)C[CH]C=O: C=CCC(=O)C[CH-]C=O; 54.7
CC#CC(=O)[CH]CC(=O)C(N)=O: CC#CC(=O)[CH-]CC(=O)C(N)=O; 56.3
CC#CC(=O)C[CH]C(=O)C(N)=O: CC#CC(=O)C[CH-]C(=O)C(N)=O; 60.9
CC#CC(=O)CCC(=O)C([NH])=O: CC#CC(=O)CCC(=O)C([NH-])=O; 77.3
CC#CC(=O)[CH]CC(=O)C1CCC1: CC#CC(=O)[CH-]CC(=O)C1CCC1; 56.3
CC#CC(=O)C[CH]C(=O)C1CCC1: CC#CC(=O)C[CH-]C(=O)C1CCC1; 52.2
CC#CC(=O)CCC(=O)[C]1CCC1: CC#CC(=O)CCC(=O)[C-]1CCC1; 39.1
CC#CC(=O)C[CH]C(=O)S(C)=O: CC#CC(=O)C[CH-]C(=O)S(C)=O; 67.7
[CH2]S(=O)C(=O)CCC(=O)C#CC: [CH2-]S(=O)C(=O)CCC(=O)C#CC; 49.6
CC#CC(=O)[CH]CC=O: CC#CC(=O)[CH-]CC=O; 54.9
CC#CC(=O)C[CH]C=O: CC#CC(=O)C[CH-]C=O; 46.4
[CH2]C(=O)C(=O)CCC(=O)C#N: [CH2-]C(=O)C(=O)CCC(=O)C#N; 62.6
CC(=O)C(=O)[CH]CC(=O)C#N: CC(=O)C(=O)[CH-]CC(=O)C#N; 70.1
CC(=O)C(=O)C[CH]C(=O)C#N: CC(=O)C(=O)C[CH-]C(=O)C#N; 77.5
[CH2]C(=O)C(=O)CCC(=O)C(F)F: [CH2-]C(=O)C(=O)CCC(=O)C(F)F; 65.8
CC(=O)C(=O)[CH]CC(=O)C(F)F: CC(=O)C(=O)[CH-]CC(=O)C(F)F; 68.5
CC(=O)C(=O)C[CH]C(=O)C(F)F: CC(=O)C(=O)C[CH-]C(=O)C(F)F; 68.7
CC(=O)C(=O)CCC(=O)[C](F)F: CC(=O)C(=O)CCC(=O)[C-](F)F; 57.4
[CH2]C(=O)CC(=O)CCC(=O)CN: [CH2-]C(=O)CC(=O)CCC(=O)CN; 57.8
CC(=O)[CH]C(=O)CCC(=O)CN: CC(=O)[CH-]C(=O)CCC(=O)CN; 70.8
CC(=O)CC(=O)[CH]CC(=O)CN: CC(=O)CC(=O)[CH-]CC(=O)CN; 61.7
CC(=O)CC(=O)C[CH]C(=O)CN: CC(=O)CC(=O)C[CH-]C(=O)CN; 60.1
CC(=O)CC(=O)CCC(=O)[CH]N: CC(=O)CC(=O)CCC(=O)[CH-]N; 40.0
CC(=O)C[CH]C(=O)C(=O)O: CC(=O)C[CH-]C(=O)C(=O)O; 67.7